Electron affinities of radicals, computed (gas phase, 298.15 K, ±2 kJ/mol)

radical: anion, electron affinity (kJ/mol)
Cc1cscc1[S]: Cc1cscc1[S-], 219.6
CS[C](O)C(=O)OCC(C)=O: CS[C-](O)C(=O)OCC(C)=O, 188.4
CSC(O)C(=O)O[CH]C(C)=O: CSC(O)C(=O)O[CH-]C(C)=O, 237.6
[CH2]C(=O)COC(=O)C(O)SC: [CH2-]C(=O)COC(=O)C(O)SC, 238.4
[NH]C(=O)N1CCC(F)C1: [NH-]C(=O)N1CCC(F)C1, 257.3
[CH2]S(=O)(=O)c1ccc(C(CN)CO)nc1F: [CH2-]S(=O)(=O)c1ccc(C(CN)CO)nc1F, 265.5
CS(=O)(=O)c1ccc(C(CN)C[O])nc1F: CS(=O)(=O)c1ccc(C(CN)C[O-])nc1F, 265.8
[CH2]C(=O)c1cnccc1CO: [CH2-]C(=O)c1cnccc1CO, 265.7
CC(=O)c1cnccc1C[O]: CC(=O)c1cnccc1C[O-], 251.9